Computed geometry (gas phase, Å, at the energy minimum)

32
C13H14N2O3
C -0.687 -0.055 0.858
H -1.370 -2.774 1.345
C -1.077 2.251 2.339
H 1.381 -2.972 -1.316
C 1.300 0.663 -2.260
H 3.410 0.861 -1.747
O 0.330 1.072 -2.877
C -0.896 1.172 0.218
C -0.665 -0.094 2.258
H 2.927 1.500 -3.332
H -0.651 -0.861 -2.038
H -0.909 1.226 -0.863
N -1.280 3.473 3.124
H -0.846 1.039 4.086
H -0.170 -4.452 -0.295
C -0.600 -3.522 -0.666
H -0.473 -1.032 2.761
O -1.448 4.518 2.514
C -0.499 -1.280 0.073
C -0.865 -2.521 0.423
C 2.626 1.381 -2.294
H -1.534 -3.782 -1.170
O -1.269 3.372 4.343
N 1.259 -0.455 -1.487
H 2.085 -0.715 -0.977
C -0.863 1.054 3.007
H 0.235 -3.020 -2.652
H -1.266 3.281 0.476
C 0.349 -2.760 -1.602
C -1.097 2.330 0.956
H 2.490 2.373 -1.870
C 0.075 -1.271 -1.334
SMILES: CC(=O)N[C@H]1CCC=C1c1ccc([N+](=O)[O-])cc1

24
C8H12O3S
H -2.747 -2.074 2.290
H 1.592 1.109 -2.095
H -0.316 0.461 -3.389
C -0.997 -0.086 -0.528
C 2.569 1.257 0.914
O -1.661 -0.721 0.495
C -1.684 -2.291 2.248
H 0.635 2.284 -1.199
O 0.664 0.034 2.240
H 2.751 1.927 0.075
H 2.993 0.271 0.736
H 2.977 1.682 1.827
S 0.802 1.070 1.185
H -2.594 0.155 -1.921
C -1.566 0.342 -1.652
C 0.644 1.262 -1.586
C 0.456 0.278 -0.419
H -1.176 -1.682 2.996
H -1.491 -3.341 2.432
H -0.955 2.015 -2.885
O -0.297 -2.502 0.287
H 1.093 -0.607 -0.459
C -1.118 -1.904 0.923
C -0.575 1.064 -2.516
SMILES: CC(=O)OC1=CCC[C@H]1[S@](C)=O

24
C8H12O3S
O 1.141 -1.023 0.328
C -2.284 0.364 0.046
C -0.772 -0.556 1.672
O 1.196 1.029 -1.879
H -3.047 -0.308 -0.339
H -1.038 -0.622 -1.488
H 0.934 1.716 0.813
C 2.902 -1.729 -1.058
H 3.157 -2.497 -1.779
O 0.597 -2.329 -1.428
C -0.938 0.022 -0.617
H -2.076 1.088 2.116
H -0.641 2.578 0.742
H 3.127 -0.743 -1.463
H -2.908 -0.445 1.987
H -2.607 1.379 -0.190
S -0.102 1.490 -1.323
H 0.787 3.259 -0.076
H -0.346 -0.922 2.594
C 0.279 2.342 0.210
C -2.094 0.144 1.566
H 3.462 -1.859 -0.135
C 1.436 -1.762 -0.789
C -0.161 -0.618 0.490
SMILES: CC(=O)OC1=CCC[C@H]1[S@@](C)=O

21
C7H9NO4
O 2.669 1.025 -0.329
H -2.016 -3.013 -2.271
C -0.102 -0.151 0.529
O -0.320 -1.412 0.025
H -0.193 2.097 2.742
C 0.312 0.995 -0.352
H -1.266 -3.642 -0.777
H -0.230 -0.559 2.617
H 1.453 1.572 2.414
C 0.432 1.558 2.031
H 1.170 2.847 0.398
C -0.028 0.145 1.824
O -1.970 -0.625 -1.294
N 1.672 0.646 -0.920
C -1.247 -1.525 -0.973
H -0.247 -3.025 -2.071
H -0.318 1.130 -1.223
H -0.587 2.710 0.505
O 1.666 -0.047 -1.927
C -1.202 -2.896 -1.565
C 0.351 2.170 0.618
SMILES: CC(=O)OC1=CCC[C@H]1[N+](=O)[O-]

29
C13H13ClO2
O -1.832 1.573 -1.233
H 0.347 2.030 -3.508
C 0.007 2.405 -2.546
C -0.766 -0.870 -1.182
C -1.532 -2.963 -0.517
C -1.086 -2.074 -1.646
H -1.862 -0.205 0.516
C -0.077 1.116 1.808
H -0.037 -2.571 0.992
C 2.264 1.452 2.181
H -1.104 1.412 1.978
C 1.525 -0.311 0.740
C -1.033 -2.210 0.732
H 3.594 0.120 1.157
H -2.621 -3.062 -0.518
H -1.675 -2.344 1.600
Cl 3.554 2.329 2.936
C 0.951 1.826 2.422
H -1.119 -3.969 -0.581
C 2.564 0.388 1.339
H 0.739 2.660 3.074
C 0.193 0.037 0.970
H -0.575 3.311 -2.667
C -0.817 1.374 -1.841
H -1.072 -2.356 -2.688
H 0.887 2.615 -1.938
H 1.755 -1.134 0.074
O -0.248 0.145 -1.966
C -0.926 -0.728 0.313
SMILES: CC(=O)OC1=CCC[C@H]1c1ccc(Cl)cc1

29
C13H14O2
H 0.093 0.442 2.701
H -2.467 -3.828 -0.229
O 1.620 0.574 -2.095
C -2.273 -1.786 0.411
C 0.676 2.613 0.904
H 0.461 3.636 0.632
C 0.451 -2.115 -0.007
C -0.024 -0.890 0.453
H 0.830 2.662 3.072
H -1.782 0.219 0.993
H 1.902 -0.016 0.320
H -0.933 1.869 -3.485
H 1.511 -2.237 -0.186
H -1.146 0.152 -3.162
C 0.502 1.005 -2.160
O -0.122 1.629 -1.126
H -0.036 -4.118 -0.602
H 1.819 0.095 2.724
H 0.173 0.676 -4.229
H 2.350 2.413 2.231
C -0.422 -3.172 -0.247
C 0.923 0.250 0.722
H -3.334 -1.650 0.567
C -0.406 0.930 -3.348
C -1.786 -3.011 -0.038
C -1.398 -0.735 0.654
C 1.042 0.654 2.208
C 1.283 2.176 2.209
C 0.492 1.562 0.112
SMILES: CC(=O)OC1=CCC[C@H]1c1ccccc1